Calculated enthalpies of isomers of C11H17N3O3 (isolated molecules, 298.15 K, from a machine-learned potential, ±3 kJ/mol)

isomer	enthalpy above the lowest of these (kJ/mol)
COC(=O)N(C(C)=O)[C@]1(C#N)CNC[C@H](C)C1	0.0
COC(=O)[C@]1(Oc2cc(C)[nH]n2)CCCCN1	41.8
O[C@H](c1ncc[nH]1)[C@H]1OCO[C@H]2CCNC[C@@H]12	44.2
O=C(O)[C@H]1CCO[C@@H](CCCn2ccnn2)C1	55.8
c1ncn(CO[C@H]2CCO[C@H]3CCOC[C@@H]32)n1	117.9
O=C(OC1(NO)CCCCCC1)n1cccn1	160.9
O=C(Cc1nnno1)[C@@H]1CC[C@@H](CCO)CC1	193.9
Nc1conc1C[C@H]1CCCC[C@@H]1O/C=N/O	291.4
CCc1nonc1/C(C[C@H]1CCCCO1)=N/O	353.3